**House of single atoms of H, Na and O, Na4H8O4, computed**

Start (Å):
Na (-3.88, 0.01, 0.03); H (-2.04, -0.01, -0.02); O (-0.13, 0.01, -0.09); O (1.53, -0.01, -0.00); Na (3.42, 0.01, -0.09); H (3.80, 1.40, -0.00); H (3.85, 3.11, 0.05); Na (3.81, 5.06, 0.03); H (2.65, 6.38, 0.03); H (1.35, 7.56, 0.07); H (0.22, 8.85, 0.06); Na (-1.00, 8.02, 0.04); O (-2.42, 6.55, 0.03); O (-3.71, 5.34, 0.09); H (-3.82, 3.66, -0.07); H (-3.92, 1.76, -0.03)

Relaxed: Na4H2O4 and 3 H2
Energy released: 21.6 eV, ±2%

Relaxed positions (Å):
Na -2.83 1.58 -0.33
H -0.69 2.49 -1.07
O -0.55 1.54 -1.15
O -0.82 1.07 0.27
Na 1.32 1.29 0.25
H 5.28 -0.46 1.93
H 4.93 0.17 1.77
Na 1.54 4.63 1.53
H 1.75 8.72 0.63
H 1.27 8.19 0.85
H -0.07 5.89 1.51
Na -1.89 5.39 0.77
O -2.56 3.82 -0.70
O -3.29 3.65 0.43
H -1.67 4.98 -3.59
H -2.01 4.75 -2.98